# Reaction enthalpies from bond strengths, calculated (isolated molecules, 298.15 K, bond dissociation enthalpies in kcal/mol, ±0.6 kcal/mol)

C=CC(CC#N)OCC=CNC(C)=O + O (water) → CC(=O)NC=CCOO + C=CCCC#N: ΔH 62.9 kcal/mol
  broken: O-C in C=CC(CC#N)OCC=CNC(C)=O 74.0, O-H in O (water) 118.6
  formed: O-O in CC(=O)NC=CCOO 43.1, C-H in C=CCCC#N 86.6

C=CC(CC(=O)O)OCC=CBr + OO (hydrogen peroxide) → O=C(O)O + C=CC(CO)OCC=CBr: ΔH -62.8 kcal/mol
  broken: C-C in C=CC(CC(=O)O)OCC=CBr 94.8, O-O in OO (hydrogen peroxide) 50.1
  formed: C-O in O=C(O)O 111.2, C-O in C=CC(CO)OCC=CBr 96.5